Geometry (computed, isolated molecules, Å, at the energy minimum):

35
C11H19NO2S2
C 0.2663 -0.9523 -2.4512
H 1.6617 2.4984 -0.0417
H 1.6738 3.1679 4.4113
H 0.8312 -2.9847 -2.9437
C -1.4993 -2.4768 -1.6232
H 0.9248 0.8496 4.6770
H 2.7613 2.1299 3.4854
H 0.4257 -2.0152 -4.3593
H -1.9488 -1.9572 -3.6664
C -0.6442 -1.2425 -1.2426
H -0.9775 1.9060 1.4318
C 1.7345 2.4912 3.5603
H -0.1228 -0.0953 -3.0011
C 0.7693 1.3263 3.7078
C 0.9890 0.2861 2.6147
S -1.7207 0.1153 -0.8603
C 1.1206 2.2908 0.8706
S 1.3451 3.5300 2.1313
H -1.1083 -3.3446 -1.0923
O -2.4781 0.4504 -2.0287
C 0.9383 0.8286 1.2058
H -1.0408 2.1851 -1.1248
H -2.5438 -2.3643 -1.3398
H 1.3733 0.1759 0.4592
N -0.6776 1.3769 -0.6355
H 1.9735 -0.1631 2.7679
H 0.2533 -0.5148 2.7089
O -2.3823 -0.1981 0.3696
H 1.2829 -0.7148 -2.1447
C -1.2883 -2.6386 -3.1285
C -0.2237 1.6290 0.7052
H -0.0851 -1.4156 -0.3244
H -1.4897 -3.6520 -3.4707
H -0.2559 1.7001 3.6930
C 0.1624 -2.2077 -3.3209
SMILES: O=S(=O)(N[C@H]1[C@@H]2CCCS[C@@H]21)C1CCCC1

40
C11H17ClF2N4O2S3
C -4.3945 0.1291 0.9754
Cl 0.0001 1.0671 3.4895
H 2.4191 -5.4154 -1.4777
O 4.4307 -0.3831 0.2437
F -4.8784 1.1987 1.6674
C -0.3601 -0.4620 -0.6673
H 1.8009 0.5825 -2.9612
H 1.5802 2.1978 -1.0901
C 0.8236 1.9730 -1.8493
N 3.9490 -4.8619 -0.1831
H -3.0169 -0.3318 -0.5280
H 1.8478 -0.3490 0.5526
H -2.3962 2.8284 1.3059
S -0.8050 2.2163 -1.1051
N 0.9569 0.6423 -2.4052
H -2.7990 1.7641 2.6401
N 2.0654 -0.2926 -0.4328
H 0.9053 2.7027 -2.6508
C -0.7673 2.4106 2.5777
H -0.9734 3.1876 3.3066
S 3.5488 -0.7811 -0.8004
C 3.5238 -2.5497 -0.7011
H -1.1360 -0.6775 -1.3996
C -1.9027 0.7475 0.9743
H -1.7362 -0.1230 1.6139
N 2.6989 -3.3153 -1.3691
H -0.3252 -1.2878 0.0496
H 1.0967 -1.3519 -1.9669
C -0.6664 0.8365 0.0717
S 4.5917 -3.4293 0.2921
H -0.0207 2.7758 1.8782
C 2.9829 -4.6072 -1.0392
H -3.4379 1.3659 -0.4405
O 3.7745 -0.4475 -2.1656
C -3.1775 0.4953 0.1640
F -4.0915 -0.8278 1.8953
H 0.1824 1.0667 0.7188
H -5.2094 -0.2510 0.3611
C 0.9579 -0.4147 -1.4314
C -2.0421 1.9716 1.8865
SMILES: O=S(=O)(N[C@H]1C[C@H]([C@@H](CCCl)CC(F)F)SCN1)c1ncns1

40
C11H17ClF2N4O2S3
C 1.9500 1.9306 0.7742
H 0.2440 2.8429 1.3453
C -1.7457 0.5444 -3.9744
N 0.7344 -2.9740 4.7272
C 1.0131 -0.7250 -3.0678
H -0.0277 1.6977 -3.4154
C -0.0446 0.8580 1.5730
H 0.2559 -2.7719 -3.0577
H 2.5672 2.8198 0.8703
F 2.1510 -2.6925 -3.6455
Cl -2.4876 1.8929 -4.8777
F 1.5246 -2.4786 -1.5630
H -0.8423 -0.8553 -1.9859
S -1.9130 -0.1532 3.2219
N 0.2412 -0.7124 4.7867
H 1.9766 -0.2481 -2.8809
O -2.7289 0.3764 4.2539
H -1.2544 1.4401 -0.0895
S 1.5484 1.7836 -0.9968
H 2.5354 1.0641 1.0812
C -0.6753 -1.1730 3.9763
C -0.7726 1.0612 -2.9350
H 1.0914 -0.4868 -0.4545
N 0.7958 2.0412 1.6368
H -0.7457 1.6896 3.3251
H -1.2846 -0.2917 0.2547
C 0.4646 0.3279 -0.8247
H -2.5601 -0.0072 -3.5114
N -1.0900 1.0888 2.5819
H 0.7882 -0.5926 -4.1266
O -2.4410 -0.9570 2.1708
C 1.0066 -1.7691 5.1817
H 0.5902 0.0108 1.8639
H -1.2652 -0.0912 -4.7136
S -0.5561 -2.8525 3.7213
C -0.6389 0.5854 0.1967
H -1.3190 1.6920 -2.2347
C -0.0818 -0.0920 -2.1969
C 1.1644 -2.2048 -2.8508
H 1.8317 -1.6184 5.8599
SMILES: O=S(=O)(N[C@H]1C[C@@H]([C@@H](CCCl)CC(F)F)SCN1)c1ncns1

44
C14H23NO3S3
C -0.8286 1.5908 4.3963
H 3.1888 1.4012 -2.5097
O -0.9994 -0.6931 5.2350
C -1.3453 0.6568 5.4854
H 0.2560 1.4941 4.3333
C 2.8546 1.8066 -3.4521
C 3.2469 1.0483 -4.6831
H -1.4498 1.4369 -1.2110
H 0.8130 -0.9344 0.6373
H -1.3128 -0.9114 4.3533
H -0.8934 0.9098 6.4418
H 3.8274 0.1505 -4.5395
S -2.5269 -1.3516 -0.9847
H 0.2751 0.5486 2.1524
H -0.8283 -0.4732 -2.7376
S 1.2388 -0.4795 -3.5233
C -1.4198 0.4158 0.7202
H 2.7742 2.8811 -3.5059
H 1.3188 0.5655 -1.0214
H 3.4358 1.5958 -5.5926
H -0.7505 -1.9022 2.2294
O 2.3169 -1.0323 -2.7563
S -0.3942 -3.5661 0.5008
H 0.0230 -2.6725 -1.7218
C -1.2879 -2.1895 1.3256
H -2.2825 -2.6636 -1.1252
O 0.6100 -1.2375 -4.5579
C 1.8226 1.0169 -4.2076
H -2.2921 -2.5196 1.5799
C 0.3079 0.1742 -1.0975
C -0.7177 1.1537 -0.4565
H -2.5133 1.4687 2.9690
C 0.1720 -1.0915 -0.2375
N 0.0397 0.0041 -2.5234
H -1.0606 2.6194 4.6828
C -1.4484 1.2730 3.0720
H -2.4304 0.7662 5.5858
H 1.0636 1.5358 -4.7730
C -1.2552 -1.0627 0.3105
H -2.4746 0.6902 0.7714
C 0.4487 -2.4923 -0.7358
H 1.5066 -2.7324 -0.7612
H -0.2380 2.0681 -0.1110
C -0.7908 0.7334 2.0432
SMILES: O=S(=O)(N[C@H]1C[C@H](/C=C/CCO)[C@]2(S)CSC[C@@H]12)C1CC1

44
C14H23NO3S3
C -3.3448 -0.8625 -4.6624
H 0.1241 -2.1557 -2.8156
H 0.1841 1.0204 -1.7882
C -1.8720 0.5816 -2.0475
H 2.3885 3.4090 4.9321
N 0.9570 0.9933 2.0192
H 2.6093 1.4520 6.5317
O 3.1992 0.1102 2.7910
C 0.9135 -0.6938 0.1245
H 0.8774 -2.6202 1.1122
H 2.5041 -1.9316 0.9593
H -2.8083 0.4729 -1.5068
C 2.7450 2.4644 4.5528
C -3.1594 0.5785 -4.1854
H -0.8137 -3.1185 -0.4806
H 3.6723 0.6080 5.3028
H 1.7016 -0.0658 -0.3152
S 1.8238 0.2118 3.1843
H 3.4603 2.5137 3.7464
H 0.7368 1.5074 4.8541
H -4.2179 -0.9279 -5.3089
C 0.7287 -1.6294 -2.0808
C -0.6110 0.5003 -1.2456
C -1.9075 0.7024 -3.3762
H 1.5665 1.6332 1.5226
H 1.3820 -0.9154 -2.5847
C -0.7185 1.0757 0.1914
C 0.1434 0.1732 1.1150
C 1.7453 1.3421 4.5084
H -3.1250 1.2370 -5.0552
C 2.8769 1.3103 5.4969
H -1.7544 1.0773 0.5288
H -0.3723 2.1086 0.2247
H -0.9712 0.7984 -3.9206
H -4.0268 0.8533 -3.5843
H -2.4716 -1.1743 -5.2464
O 1.0859 -0.9651 3.5178
C 1.5341 -2.0267 0.4796
O -3.5856 -1.7557 -3.5954
H -0.4892 -0.4509 1.7399
S -1.5087 -1.9715 -0.5109
C -0.0835 -0.9290 -1.0078
H -2.8627 -1.6917 -2.9615
S 1.7443 -2.8496 -1.1556
SMILES: O=S(=O)(N[C@H]1C[C@H](/C=C/CCO)[C@@]2(S)CSC[C@H]12)C1CC1

33
C11H15N3O3S
H -2.3946 -3.9789 0.9532
C 0.4213 -1.8612 0.6756
H 0.3957 1.5321 -3.8949
H -2.0508 -2.0302 2.9457
H -3.2365 -2.6603 -1.9164
C 1.4915 1.9168 -0.7208
H -0.4426 0.0136 -0.0769
H 1.4055 -1.9504 1.1273
C 1.2116 1.2843 -1.9283
N -1.2124 -0.4677 1.8057
H 1.4804 0.2461 -2.0607
C -0.5899 -2.7344 1.4254
C 1.1925 3.2626 -0.5256
S 2.1892 0.9872 0.6083
O 2.8913 1.8941 1.4552
N -2.0082 -2.6055 -0.5132
O 2.8199 -0.1555 0.0320
H -2.0721 -0.4584 1.2732
C 0.5971 3.9803 -1.5549
H 0.4999 1.1884 2.0260
C -1.7423 -3.1879 0.5875
H -0.1191 -3.6083 1.8759
C 0.3038 3.3545 -2.7637
H 1.4450 3.7344 0.4133
O -3.1740 -3.1379 -1.0865
H 0.3693 5.0275 -1.4175
C -0.0970 -0.4185 0.8645
C 0.6128 2.0118 -2.9515
H -0.1572 3.9178 -3.5626
H -0.3560 -1.6638 3.2936
C -1.0981 -1.7511 2.4997
N 0.9237 0.4443 1.4860
H 0.5004 -2.1259 -0.3749
SMILES: O=S(=O)(N[C@H]1C[C@H](/C=N/O)CN1)c1ccccc1